Conformers of CS(=O)(=O)[C@]1(C=O)CC[C@@H](Cl)N1 (computed, isolated molecules, atoms numbered as in the SMILES, hydrogens last, from a machine-learned potential, ±0.004 eV):

conformer: shape, relative energy (eV)
- 1: C1-S2-C5-C6 -73°; S2-C5-C6-O7 107°, 0.000
- 2: C1-S2-C5-C6 -178°; S2-C5-C6-O7 114°, 0.132
- 3: C1-S2-C5-C6 57°; S2-C5-C6-O7 -87°, 0.152
- 4: C1-S2-C5-C6 62°; S2-C5-C6-O7 -85°, 0.234